**Bond dissociation enthalpy by substituent, computed (gas phase, 298.15 K, ±2 kJ/mol)**

substituent	molecule	product	bond dissociation enthalpy (kJ/mol)
hydroxymethyl	O=C(COP(=O)(O)O)NCCO	O=C(COP(=O)(O)O)[N]CCO + [H]	437
mercapto	O=C(COP(=O)(O)O)NCS	O=C(COP(=O)(O)O)[N]CS + [H]	453
H	CNC(=O)COP(=O)(O)O	C[N]C(=O)COP(=O)(O)O + [H]	455
acetoxy	CC(=O)OCNC(=O)COP(=O)(O)O	CC(=O)OC[N]C(=O)COP(=O)(O)O + [H]	460
benzyl	O=C(COP(=O)(O)O)NCCc1ccccc1	O=C(COP(=O)(O)O)[N]CCc1ccccc1 + [H]	460
carboxy	O=C(O)CNC(=O)COP(=O)(O)O	O=C(O)C[N]C(=O)COP(=O)(O)O + [H]	462
acetamido	CC(=O)NCNC(=O)COP(=O)(O)O	CC(=O)NC[N]C(=O)COP(=O)(O)O + [H]	475

substituent	molecule	product	bond dissociation enthalpy (kJ/mol)
propargyl	C#CCCSSCC(F)F	C#CCCSS[CH]C(F)F + [H]	397
H	CSSCC(F)F	CSS[CH]C(F)F + [H]	398
allyl	C=CCCSSCC(F)F	C=CCCSS[CH]C(F)F + [H]	399
ethyl	CCCSSCC(F)F	CCCSS[CH]C(F)F + [H]	401
difluoromethyl	FC(F)CSSCC(F)F	FC(F)[CH]SSCC(F)F + [H]	403
methylthio	CSCSSCC(F)F	CSCSS[CH]C(F)F + [H]	403
benzyl	FC(F)CSSCCc1ccccc1	FC(F)[CH]SSCCc1ccccc1 + [H]	403

substituent	molecule	product	bond dissociation enthalpy (kJ/mol)
mercapto	CC(CCS)P(=O)(O)O	C[C](CCS)P(=O)(O)O + [H]	394
tert-butyl	CC(CCC(C)(C)C)P(=O)(O)O	C[C](CCC(C)(C)C)P(=O)(O)O + [H]	400
H	CCC(C)P(=O)(O)O	CC[C](C)P(=O)(O)O + [H]	400
cyano	CC(CCC#N)P(=O)(O)O	C[C](CCC#N)P(=O)(O)O + [H]	400
chloro	CC(CCCl)P(=O)(O)O	C[C](CCCl)P(=O)(O)O + [H]	402
dimethylamino	CC(CCN(C)C)P(=O)(O)O	C[C](CCN(C)C)P(=O)(O)O + [H]	402
ethynyl	C#CCCC(C)P(=O)(O)O	C#CCC[C](C)P(=O)(O)O + [H]	406